Bonds broken and formed, computed (isolated molecules, 298.15 K, bond dissociation enthalpies in kcal/mol, from a machine-learned potential, ±0.5 kcal/mol)

CCCC(=O)CCC + OO → CCCO + CCCC(=O)O
Broken: C-C in CCCC(=O)CCC 83.8, O-O in OO 50.1
Formed: C-O in CCCO 94.0, C-O in CCCC(=O)O 109.4
ΔH = 133.9 - 203.4 = -69.5 kcal/mol